## Proton affinities of ONc1cccnc1, computed (gas phase, 298.15 K, ±0.5 kcal/mol)

ion formed	atom	proton affinity (kcal/mol)
ONc1ccc[nH+]c1	N	226.6
O[NH2+]c1cccnc1	N	200.2